Calculated positions (Å) and forces (kcal/mol/Å, ±0.2), a distorted molecule. Atoms in the order of the SMILES, hydrogens last

## C=C(C)/C=C\[C@H](O)OC(F)(F)F

Energy above the relaxed shape: 36.6 kcal/mol

atom,x (Å),y (Å),z (Å),Fx (kcal/mol/Å),Fy (kcal/mol/Å),Fz (kcal/mol/Å)
C1,-1.651,1.416,-0.147,0.7,0.3,-0.4
C2,-0.525,1.698,0.520,0.4,0.5,-0.2
C3,0.195,3.007,0.367,-0.2,-0.5,0.2
C4,0.062,0.756,1.488,-0.3,0.4,0.2
C5,0.249,-0.555,1.316,-1.5,2.8,-0.3
C6,-0.064,-1.297,0.063,-14.7,11.3,32.0
O7,-1.245,-2.009,0.230,1.6,1.1,-2.4
O8,1.044,-2.214,-0.133,-42.4,41.1,25.6
C9,1.126,-2.325,-1.398,164.9,-168.3,-31.8
F10,2.231,-3.456,-1.440,-35.3,35.7,1.9
F11,0.223,-2.964,-2.065,-49.6,21.4,-10.7
F12,1.756,-1.465,-2.105,-18.7,53.1,-13.9
H13,-2.072,2.128,-0.843,-0.1,-0.2,0.0
H14,-2.182,0.489,0.015,-0.5,-0.4,0.3
H15,0.285,3.508,1.332,0.0,-0.1,-0.2
H16,-0.332,3.667,-0.318,0.1,-0.1,0.0
H17,1.207,2.849,-0.007,0.0,0.2,0.2
H18,0.396,1.190,2.425,0.0,-0.1,-0.2
H19,0.681,-1.156,2.105,0.0,-0.4,-0.8
H20,-0.108,-0.633,-0.800,-1.8,3.3,-0.3
H21,-1.457,-2.447,-0.599,-2.4,-1.2,0.8